# Conformers, calculated (isolated molecules, atoms numbered as in the SMILES, hydrogens last, ±0.4 kJ/mol)

## COc1nc(C)co1

conformer: shape, relative energy (kJ/mol)
1: C1-O2-C3-N4 0°, 0.00
2: C1-O2-C3-N4 -180°, 13.72

15
COc1nc(C)co1 conformer 1, 0.00 kJ/mol
C -0.3195 1.2919 -2.5040
O -1.1088 1.4549 -1.3217
C -0.7057 0.7078 -0.3117
N 0.2811 -0.1216 -0.2574
C 0.2177 -0.6104 1.0560
C 1.1925 -1.6145 1.5497
C -0.8168 -0.0246 1.6880
O -1.4330 0.8436 0.8022
H 0.7163 1.5527 -2.3020
H -0.3692 0.2618 -2.8476
H -0.7527 1.9645 -3.2345
H 0.9975 -1.8642 2.5901
H 1.1335 -2.5248 0.9550
H 2.2076 -1.2300 1.4666
H -1.2405 -0.0873 2.6713

15
COc1nc(C)co1 conformer 2, 13.72 kJ/mol
C 2.3989 -1.5354 -0.9683
O 1.0706 -1.7873 -0.5062
C 0.3533 -0.7265 -0.1754
N -0.8575 -0.7476 0.2608
C -1.1566 0.6044 0.4587
C -2.4848 1.0313 0.9651
C -0.0855 1.3487 0.1214
O 0.9182 0.4892 -0.2988
H 2.3834 -0.9257 -1.8688
H 2.9851 -1.0367 -0.1999
H 2.8155 -2.5119 -1.1836
H -2.5374 2.1145 1.0476
H -3.2718 0.6919 0.2937
H -2.6748 0.5951 1.9445
H 0.1433 2.3963 0.1092

## COc1nc(CN)co1

1: C1-O2-C3-N4 0°; N4-C5-C6-N7 -59°; C5-C6-N7-H15 57°, 0.00
2: C1-O2-C3-N4 0°; N4-C5-C6-N7 -179°; C5-C6-N7-H15 59°, 3.13
3: C1-O2-C3-N4 0°; N4-C5-C6-N7 60°; C5-C6-N7-H15 -54°, 3.90
4: C1-O2-C3-N4 0°; N4-C5-C6-N7 -69°; C5-C6-N7-H15 177°, 9.53
5: C1-O2-C3-N4 -178°; N4-C5-C6-N7 59°; C5-C6-N7-H15 -52°, 16.78

17
COc1nc(CN)co1 conformer 1, 0.00 kJ/mol
C -0.6685 1.8763 -2.3208
O 0.5952 1.8776 -1.6486
C 0.7120 0.9271 -0.7418
N -0.1414 0.0245 -0.3935
C 0.5403 -0.6945 0.6003
C -0.1150 -1.8374 1.2991
N -1.3495 -1.4912 2.0001
C 1.7608 -0.1522 0.7706
O 1.8894 0.9114 -0.1054
H -0.6131 2.6840 -3.0406
H -0.8263 0.9230 -2.8185
H -1.4715 2.0469 -1.6080
H -0.3532 -2.6116 0.5697
H 0.5852 -2.2719 2.0115
H -1.9929 -1.0752 1.3382
H -1.1554 -0.7746 2.6883
H 2.6038 -0.3623 1.3994

17
COc1nc(CN)co1 conformer 2, 3.13 kJ/mol
C -1.4370 2.2719 -1.9231
O -0.1555 1.6602 -2.1016
C 0.1459 0.7833 -1.1642
N -0.5437 0.4236 -0.1346
C 0.2796 -0.5264 0.4852
C -0.1456 -1.2123 1.7414
N 0.8049 -2.1658 2.2914
C 1.4122 -0.6601 -0.2320
O 1.3373 0.1956 -1.3189
H -1.5433 2.9644 -2.7490
H -2.2183 1.5164 -1.9473
H -1.4732 2.7948 -0.9708
H -0.3596 -0.4554 2.4968
H -1.0887 -1.7275 1.5565
H 1.6852 -1.7122 2.4964
H 0.9958 -2.9012 1.6242
H 2.3040 -1.2494 -0.1504

17
COc1nc(CN)co1 conformer 3, 3.90 kJ/mol
C 2.7344 0.9307 -1.0407
O 2.2710 -0.4128 -1.2072
C 1.1068 -0.6461 -0.6331
N 0.3566 0.1555 0.0448
C -0.7375 -0.6505 0.3932
C -1.8589 -0.0923 1.1911
N -2.4724 1.0199 0.4638
C -0.5517 -1.8833 -0.1108
O 0.6573 -1.8971 -0.7831
H 2.0212 1.6288 -1.4719
H 2.8635 1.1544 0.0154
H 3.6821 0.9755 -1.5636
H -2.6063 -0.8697 1.3461
H -1.4700 0.1966 2.1742
H -1.7513 1.6902 0.2276
H -3.1344 1.4987 1.0596
H -1.1104 -2.7986 -0.1055

17
COc1nc(CN)co1 conformer 4, 9.53 kJ/mol
C 1.4369 -1.8528 -2.1429
O 2.0872 -0.7797 -1.4534
C 1.3290 -0.2068 -0.5389
N 0.1173 -0.4821 -0.1967
C -0.1486 0.4531 0.8120
C -1.4614 0.5249 1.5064
N -2.5017 0.9990 0.5948
C 0.9425 1.2224 0.9943
O 1.9215 0.8029 0.1153
H 1.1825 -2.6458 -1.4442
H 2.1542 -2.1990 -2.8771
H 0.5302 -1.4938 -2.6228
H -1.7380 -0.4769 1.8344
H -1.3383 1.1439 2.4022
H -3.3990 1.0010 1.0602
H -2.3086 1.9510 0.3134
H 1.1945 2.0387 1.6430

## COc1nc(N)co1

1: C1-O2-C3-N4 0°; N4-C5-N6-H12 -28°, 0.00
2: C1-O2-C3-N4 -178°; N4-C5-N6-H12 -154°, 11.95

14
COc1nc(N)co1 conformer 1, 0.00 kJ/mol
C 2.6282 0.1081 0.1163
O 1.7367 0.4234 -0.9575
C 0.4628 0.2759 -0.6497
N -0.0546 -0.1128 0.4702
C -1.4227 -0.0803 0.2113
N -2.3089 -0.3806 1.2366
C -1.6365 0.3265 -1.0583
O -0.3858 0.5654 -1.6303
H 2.5074 -0.9315 0.4102
H 3.6232 0.2850 -0.2739
H 2.4270 0.7489 0.9709
H -1.8902 -1.0001 1.9116
H -3.1936 -0.7381 0.9166
H -2.4930 0.5102 -1.6741

14
COc1nc(N)co1 conformer 2, 11.95 kJ/mol
C 0.5941 -1.7948 -2.0100
O 0.9171 -0.4522 -1.6416
C 0.3376 0.0072 -0.5462
N 0.4842 1.1998 -0.0761
C -0.3038 1.1900 1.0678
N -0.4342 2.3587 1.8022
C -0.8814 -0.0223 1.2227
O -0.4595 -0.8111 0.1487
H -0.4711 -1.8921 -2.2069
H 0.8856 -2.4893 -1.2256
H 1.1620 -1.9870 -2.9122
H -0.6394 2.2099 2.7759
H 0.3666 2.9575 1.6825
H -1.5580 -0.4744 1.9188

## COc1nc(O)co1

1: C1-O2-C3-N4 0°; N4-C5-O6-H12 -1°, 0.00
2: C1-O2-C3-N4 1°; N4-C5-O6-H12 180°, 10.27
3: C1-O2-C3-N4 -180°; N4-C5-O6-H12 -1°, 10.61
4: C1-O2-C3-N4 179°; N4-C5-O6-H12 -180°, 23.82

13
COc1nc(O)co1 conformer 1, 0.00 kJ/mol
C -0.0837 -0.7192 2.2757
O -0.6637 0.3901 1.5812
C -0.3677 0.4297 0.2981
N 0.3658 -0.3883 -0.3882
C 0.3132 0.1552 -1.6624
O 0.9664 -0.4234 -2.6850
C -0.4464 1.2670 -1.6753
O -0.8996 1.4485 -0.3684
H -0.4145 -0.6201 3.3022
H 1.0007 -0.6752 2.2121
H -0.4335 -1.6540 1.8450
H 1.4159 -1.1932 -2.3261
H -0.7530 1.9828 -2.4089

13
COc1nc(O)co1 conformer 2, 10.27 kJ/mol
C 0.1213 -1.7112 1.8046
O -0.8370 -0.7156 1.4273
C -0.4808 -0.0097 0.3740
N 0.5921 -0.1149 -0.3411
C 0.4184 0.8718 -1.2922
O 1.3874 1.0288 -2.2146
C -0.7507 1.5185 -1.0992
O -1.3513 0.9312 0.0118
H -0.2968 -2.1955 2.6784
H 1.0739 -1.2428 2.0382
H 0.2599 -2.4229 0.9948
H 1.1402 1.7403 -2.8086
H -1.2767 2.3220 -1.5736

13
COc1nc(O)co1 conformer 3, 10.61 kJ/mol
C -2.1803 0.9129 0.7184
O -0.9155 1.3955 0.2559
C -0.0075 0.4781 -0.0192
N 1.1901 0.7207 -0.4395
C 1.7305 -0.5442 -0.5744
O 2.9936 -0.7074 -0.9997
C 0.8368 -1.4923 -0.2302
O -0.3248 -0.8105 0.1411
H -2.7752 1.8004 0.8954
H -2.0599 0.3481 1.6395
H -2.6495 0.2869 -0.0367
H 3.3419 0.1726 -1.1682
H 0.8200 -2.5609 -0.1822

13
COc1nc(O)co1 conformer 4, 23.82 kJ/mol
C 0.2824 1.4990 -1.9924
O 0.9773 1.2912 -0.7601
C 0.4781 0.3701 0.0423
N 0.9711 0.0370 1.1876
C 0.1067 -0.9453 1.6188
O 0.3515 -1.5127 2.8142
C -0.8716 -1.1612 0.7120
O -0.6267 -0.2837 -0.3434
H 0.8380 2.2745 -2.5050
H -0.7381 1.8249 -1.8066
H 0.2734 0.5869 -2.5841
H -0.3165 -2.1789 2.9880
H -1.7257 -1.8019 0.6286

## COc1nc(S(C)(=O)=O)co1

1: C1-O2-C3-N4 -1°; N4-C5-S6-C7 -61°, 0.00
2: C1-O2-C3-N4 179°; N4-C5-S6-C7 59°, 14.23

18
COc1nc(S(C)(=O)=O)co1 conformer 1, 0.00 kJ/mol
C -0.2675 3.0627 -1.1590
O -1.4400 2.2816 -0.8838
C -1.1823 1.1295 -0.3099
N -0.0442 0.6129 0.0148
C -0.4212 -0.6040 0.5806
S 0.7159 -1.7329 1.2754
C 1.7546 -2.1232 -0.0927
O 1.5088 -1.0497 2.2477
O -0.0463 -2.8903 1.6366
C -1.7604 -0.7422 0.5514
O -2.2727 0.3925 -0.0247
H 0.3794 2.5283 -1.8496
H -0.6326 3.9807 -1.6021
H 0.2708 3.2610 -0.2361
H 2.5269 -2.7823 0.2972
H 2.1909 -1.1996 -0.4633
H 1.1663 -2.6244 -0.8554
H -2.4464 -1.5007 0.8729

18
COc1nc(S(C)(=O)=O)co1 conformer 2, 14.23 kJ/mol
C -1.2174 1.3552 -3.1687
O -1.5031 1.2694 -1.7674
C -0.5757 0.7307 -1.0058
N -0.6424 0.5855 0.2733
C 0.5689 -0.0274 0.5707
S 1.0656 -0.4293 2.1985
C -0.2238 -1.5041 2.7307
O 1.0191 0.7500 3.0026
O 2.2827 -1.1734 2.0657
C 1.2947 -0.2241 -0.5464
O 0.5583 0.2771 -1.5933
H -1.0925 0.3623 -3.5937
H -2.0805 1.8446 -3.6020
H -0.3216 1.9467 -3.3396
H -0.2215 -2.3960 2.1115
H -0.0001 -1.7500 3.7662
H -1.1653 -0.9666 2.6580
H 2.2547 -0.6506 -0.7602

## COc1nc(SC)co1

1: C1-O2-C3-N4 -1°; N4-C5-S6-C7 -55°, 0.00
2: C1-O2-C3-N4 0°; N4-C5-S6-C7 180°, 1.95
3: C1-O2-C3-N4 0°; N4-C5-S6-C7 0°, 5.22

16
COc1nc(SC)co1 conformer 1, 0.00 kJ/mol
C -2.2256 1.3500 1.2855
O -0.9715 1.1967 1.9596
C -0.0107 0.7299 1.1888
N -0.0578 0.3916 -0.0556
C 1.2561 -0.0272 -0.3143
S 1.8093 -0.5067 -1.8926
C 0.5822 -1.7821 -2.2477
C 1.9899 0.0878 0.8116
O 1.1738 0.5983 1.8017
H -2.1189 2.0370 0.4501
H -2.5723 0.3874 0.9183
H -2.9051 1.7471 2.0296
H 0.7636 -2.1106 -3.2680
H -0.4160 -1.3615 -2.1715
H 0.6934 -2.6224 -1.5678
H 3.0097 -0.1152 1.0721

16
COc1nc(SC)co1 conformer 2, 1.95 kJ/mol
C -3.2689 -0.1084 -0.9603
O -2.6713 -0.1241 0.3416
C -1.3555 -0.0700 0.3187
N -0.5674 -0.0009 -0.7019
C 0.7004 0.0329 -0.1150
S 2.0985 0.1291 -1.1400
C 3.3672 0.1428 0.1324
C 0.5785 -0.0191 1.2300
O -0.7766 -0.0880 1.5224
H -4.3372 -0.1487 -0.7864
H -2.9943 0.8022 -1.4863
H -2.9354 -0.9695 -1.5336
H 3.3430 -0.7779 0.7117
H 4.3205 0.2163 -0.3833
H 3.2470 1.0038 0.7866
H 1.2515 -0.0206 2.0633

16
COc1nc(SC)co1 conformer 3, 5.22 kJ/mol
C 1.0276 -2.0508 1.4986
O 0.8583 -2.2701 0.0943
C 0.3578 -1.2345 -0.5496
N 0.0137 -0.0798 -0.0804
C -0.4437 0.5956 -1.2165
S -1.0461 2.2341 -1.1626
C -0.8425 2.5816 0.5918
C -0.3379 -0.2139 -2.2924
O 0.1892 -1.4211 -1.8584
H 1.7195 -1.2294 1.6684
H 0.0709 -1.8175 1.9591
H 1.4275 -2.9790 1.8881
H -1.1936 3.6020 0.7250
H 0.2009 2.5090 0.8807
H -1.4410 1.9034 1.1911
H -0.5607 -0.1295 -3.3372